Geometry (computed, gas phase, Å, at the energy minimum)

40
C11H18BBrN6O3
H -3.227 3.750 -2.358
B 2.883 -1.856 -0.401
C -3.575 2.753 -2.098
N -2.209 -3.366 0.800
C 2.504 -0.484 0.322
H -0.796 -2.530 2.827
N -3.072 -3.275 -0.235
C -2.723 0.732 -1.071
O 2.044 -2.189 -1.423
H 2.914 2.300 0.900
C 1.023 -0.449 0.707
Br 3.583 -0.308 1.976
H -1.048 -0.790 2.507
O 1.347 -2.654 1.528
C -2.254 0.088 0.005
H -3.233 0.181 -1.850
N -2.554 2.081 -1.311
H 2.295 -3.014 -1.843
H -4.534 2.835 -1.581
C 0.841 1.926 0.469
H 0.477 -0.520 -0.247
H 2.282 0.543 -1.516
C -1.785 -2.138 1.027
H -1.704 0.565 0.804
H 0.523 2.831 0.987
H 3.864 0.783 -0.785
C 2.797 0.729 -0.567
N -2.380 -1.312 0.144
H -3.727 2.199 -3.021
C 2.300 2.039 0.036
H 0.203 1.806 -0.412
O 4.003 -2.583 -0.181
H 2.407 2.843 -0.693
N 0.580 0.779 1.347
N -3.189 -2.052 -0.639
H 4.477 -2.294 0.602
H 1.108 0.900 2.207
C 0.609 -1.700 1.471
H -2.261 2.604 -0.500
C -0.792 -1.752 2.069

Structure: CN/C=C/n1nnnc1CC(=O)[C@H]1NCCC[C@]1(Br)B(O)O

40
C11H18BBrN6O3
H -0.520 -2.189 4.615
H -1.645 0.348 -2.202
C -0.880 0.671 -4.049
H -1.548 -1.277 -0.488
H -0.117 0.198 -4.673
H -1.201 0.582 3.894
H 4.044 1.053 -1.451
H -0.804 -1.364 6.863
H -1.839 0.520 -4.541
C -0.743 -0.771 2.398
H -0.827 -0.029 1.624
N 0.068 -3.797 0.746
C 0.713 2.375 -3.105
C -0.913 -0.442 3.693
O 2.397 2.412 0.005
H -0.597 -2.428 -1.387
C -1.325 -0.857 6.055
H 1.145 -0.268 -2.721
C 0.753 1.591 -1.790
H 1.563 2.021 -3.696
N -0.067 -3.070 2.792
H -0.490 2.626 -4.873
O 3.172 1.050 -1.844
C 0.354 0.134 -2.073
C -0.565 -1.754 -0.533
N 0.195 -4.100 2.053
C -0.290 -2.528 0.699
H -2.385 -1.117 6.106
C -0.577 2.158 -3.892
B 2.191 1.654 -1.102
H 3.294 2.405 0.339
O 1.357 -0.433 -0.012
H 0.874 3.435 -2.909
H -1.226 0.216 6.211
N -0.379 -2.057 1.955
C 0.460 -0.673 -0.790
H -1.407 2.641 -3.374
N -0.717 -1.216 4.793
Br -0.617 2.328 -0.567
N -0.902 -0.048 -2.771

Structure: CN/C=C\n1nnnc1CC(=O)[C@H]1NCCC[C@]1(Br)B(O)O